Tautomeric equilibria, computed (gas phase, 298.15 K, ±0.3 to 0.7 kcal/mol)

| tautomer A | tautomer B | ΔH (A to B) (kcal/mol) | ΔG (A to B) (kcal/mol) |
| --- | --- | --- | --- |
| COCNC=[N+]([O-])O | COCNC[N+](=O)[O-] | -10.7 | -9.9 |
| Nc1cccc(C(O)=CCc2ccccc2)c1 | Nc1cccc(C(=O)CCc2ccccc2)c1 | -11.5 | -11.0 |
| CC(=O)C1C=NC(C=O)=N1 | CC(=O)c1c[nH]c(C=O)n1 | -28.3 | -28.0 |
| C=C(O)c1c[nH]c(C=O)n1 | CC(=O)c1c[nH]c(C=O)n1 | -11.0 | -11.7 |
| CC(=O)C1=NC(C=O)N=C1 | CC(=O)c1c[nH]c(C=O)n1 | -27.1 | -26.4 |
| C=C(O)c1cnc(C=O)[nH]1 | CC(=O)c1c[nH]c(C=O)n1 | -12.6 | -13.2 |
| COC(=O)COc1cccc(N=C(C)O)c1 | COC(=O)COc1cccc(NC(C)=O)c1 | -10.4 | -11.1 |
| C=C(O)Nc1cccc(OC=C(O)OC)c1 | COC(=O)COc1cccc(NC(C)=O)c1 | -52.0 | -52.4 |
| COC(O)=COc1cccc(NC(C)=O)c1 | COC(=O)COc1cccc(NC(C)=O)c1 | -24.6 | -24.7 |
| C=C(O)Nc1cccc(OCC(=O)OC)c1 | COC(=O)COc1cccc(NC(C)=O)c1 | -24.7 | -25.2 |
| O=CC1=COC(=Cc2ccccc2)N1 | O=Cc1coc(Cc2ccccc2)n1 | -17.4 | -17.6 |
| CC(=O)CCC#N | CC(O)=CCC#N | 11.3 | 12.4 |
| C=C(O)CCC#N | CC(O)=CCC#N | -0.6 | -0.3 |
| C=C(O)NCS(=O)(=O)NCOC | COCNS(=O)(=O)CNC(C)=O | -25.5 | -26.2 |
| COCNS(=O)(=O)CN=C(C)O | COCNS(=O)(=O)CNC(C)=O | -13.3 | -13.1 |
| CN(C)C1CC(C=O)CC=C1O | CN(C)C1CC(C=O)CCC1=O | -6.0 | -6.5 |
| CN(C)C1CC(=CO)CC=C1O | CN(C)C1CC(C=O)CCC1=O | -13.8 | -14.1 |
| CN(C)C1=C(O)CCC(C=O)C1 | CN(C)C1CC(C=O)CCC1=O | -3.9 | -3.7 |
| CN(C)C1=C(O)CCC(=CO)C1 | CN(C)C1CC(C=O)CCC1=O | -11.9 | -11.7 |
| CN(C)C=C(O)N=Cc1ccc(Cl)cc1 | CN(C)CC(=O)N=Cc1ccc(Cl)cc1 | -6.7 | -6.6 |
| C=C(O)Oc1cc2ccc(CC)cc2o1 | CCc1ccc2cc(OC(C)=O)oc2c1 | -26.2 | -26.4 |
| CS(=O)(=O)CC(O)C=C(O)O | CS(=O)(=O)CC(O)CC(=O)O | -22.1 | -22.5 |
| CS(=O)(=O)c1nc2cc([N+](=O)[O-])ccc2[nH]1 | CS(=O)(=O)c1nc2ccc([N+](=O)[O-])cc2[nH]1 | 0.1 | 0.2 |